**Reaction enthalpies from bond strengths, computed (gas phase, 298.15 K, bond dissociation enthalpies in kJ/mol, machine-learned potential, ±2 kJ/mol)**

FCC(F)F + CCl -> CC(F)F + FCCl: ΔH -17.5 kJ/mol
  broken: C-C in FCC(F)F 394.1, C-Cl in CCl 349.7
  formed: C-C in CC(F)F 406.2, C-Cl in FCCl 355.1

NC(=O)N1CCC(C2CC2)CC1=O + BrBr -> NC(=O)N1CCC(Br)CC1=O + BrC1CC1: ΔH -13.2 kJ/mol
  broken: C-C in NC(=O)N1CCC(C2CC2)CC1=O 404.8, Br-Br in BrBr 192.5
  formed: C-Br in NC(=O)N1CCC(Br)CC1=O 286.2, C-Br in BrC1CC1 324.3

COC(=O)CC(C)CC(C)C + ClCl -> CC(C)Cl + COC(=O)CC(C)CCl: ΔH -109.3 kJ/mol
  broken: C-C in COC(=O)CC(C)CC(C)C 365.3, Cl-Cl in ClCl 242.0
  formed: C-Cl in CC(C)Cl 356.8, C-Cl in COC(=O)CC(C)CCl 359.8